Geometry and vibrations, calculated (isolated molecules, Å, at the energy minimum)

C/C(N)=C/Cl, C3H6ClN

11
C/C(N)=C/Cl
N -0.2316 1.2477 -0.6923
H 0.4700 1.9697 -0.6577
C -1.0068 -0.8923 0.1775
H 1.6533 -1.1940 0.7052
H -1.4862 -1.1468 -0.7675
Cl 2.6776 0.8599 0.0197
C 0.1151 0.0681 -0.0547
H -1.7619 -0.4476 0.8278
H -0.6467 -1.8036 0.6461
C 1.3720 -0.2481 0.2785
H -1.1548 1.5867 -0.4827

Vibrational wavenumbers, cm⁻¹: 171, 226, 236, 365, 374, 513, 532, 632, 706, 830, 913, 1027, 1065, 1151, 1251, 1383, 1429, 1487, 1495, 1649, 1719, 3037, 3102, 3147, 3256, 3561, 3672
Zero-point energy: 2.413 eV
Entropy at 298.15 K (vibrations below 60 cm^-1 counted as 60): 321.3 J/(mol K)
Rotational constants (GHz): 9.475, 2.313, 1.884

C/C(N)=C\Cl, C3H6ClN

11
C/C(N)=C\Cl
H -1.5824 0.1181 1.1495
Cl 0.6116 0.4947 2.5847
H 1.6013 -0.0933 -1.5042
H 0.0430 0.0341 -2.0555
C -1.2854 -0.1407 0.1393
H 2.1257 0.3304 0.7606
C 0.1916 -0.0309 -0.0396
H -1.7975 0.5268 -0.5561
C 1.0633 0.2574 0.9333
H -1.6096 -1.1578 -0.0793
N 0.6386 -0.3387 -1.3326

Vibrational wavenumbers, cm⁻¹: 105, 221, 239, 313, 404, 472, 483, 689, 775, 802, 924, 1025, 1066, 1170, 1251, 1370, 1432, 1488, 1495, 1656, 1714, 3040, 3103, 3168, 3211, 3541, 3643
Zero-point energy: 2.405 eV
Entropy at 298.15 K (vibrations below 60 cm^-1 counted as 60): 326.5 J/(mol K)
Rotational constants (GHz): 8.905, 2.301, 1.854

CP(C)CSSCc1ccncc1, C9H14NPS2

27
CP(C)CSSCc1ccncc1
H -2.1020 2.2849 -3.5866
H -3.0010 2.4340 -2.0790
H 1.2490 0.4982 -2.0373
S -1.8913 -0.5183 -0.3321
H 0.4318 -0.3403 3.6060
C -0.6380 -2.1759 1.8634
H -0.2246 -0.2851 -2.6435
H -0.7612 -2.5439 2.8832
N 2.8987 0.2317 1.3847
H 1.1344 -2.1496 -0.2179
H -0.6435 -3.0228 1.1809
H -0.1424 0.9516 0.4409
S -2.1475 -1.1872 1.5692
C -1.0700 1.0898 -0.1143
C 1.3964 -1.4637 0.5761
C 2.5172 -0.6473 0.4571
H 3.1374 -0.7016 -0.4291
H -1.7268 1.7386 0.4648
C 0.3090 0.6615 -2.5635
C 2.1449 0.3054 2.4877
H 0.5425 1.0242 -3.5642
H 2.4679 1.0183 3.2350
C -2.2443 1.8473 -2.5989
C 1.0088 -0.4619 2.6990
H -2.6059 0.8261 -2.7137
C 0.6130 -1.3725 1.7209
P -0.6524 1.9589 -1.6890

Vibrational wavenumbers, cm⁻¹: 32, 37, 48, 64, 87, 129, 143, 180, 190, 193, 206, 250, 252, 299, 334, 338, 385, 492, 532, 574, 656, 676, 690, 705, 721, 749, 758, 759, 829, 833, 843, 882, 894, 911, 922, 970, 979, 1003, 1008, 1090, 1100, 1125, 1151, 1189, 1232, 1240, 1262, 1280, 1320, 1334, 1368, 1434, 1444, 1464, 1468, 1469, 1478, 1478, 1530, 1610, 1645, 3032, 3034, 3056, 3057, 3120, 3122, 3122, 3122, 3125, 3125, 3167, 3174, 3192, 3195
Zero-point energy: 5.821 eV
Entropy at 298.15 K (vibrations below 60 cm^-1 counted as 60): 523.9 J/(mol K)
Rotational constants (GHz): 0.717, 0.437, 0.316

COc1ccc(CC(=O)/N=C/N)cc1, C10H12N2O2

26
COc1ccc(CC(=O)/N=C/N)cc1
C -0.2608 -4.4332 -0.6934
C -1.5315 -0.4706 -0.2857
H 2.8112 3.1060 3.1472
H 1.8410 -1.3464 -1.9193
N 2.4264 3.1648 2.2259
H 0.2820 -5.3480 -0.9063
H -0.7133 2.6106 -1.3757
H 3.0243 3.3934 1.4530
C 0.0767 -2.1135 -0.9923
N 0.6634 2.8101 0.7986
H 0.5513 2.5916 2.8659
O -1.4831 2.6709 1.6786
H 1.1396 1.0234 -1.7012
C 1.1495 2.8351 1.9893
C -0.7130 2.5247 0.7505
H -2.2444 2.0791 -0.6428
C 0.4961 0.2325 -1.3401
C -0.7298 0.5614 -0.7552
H -2.4804 -0.2361 0.1793
O 0.5534 -3.3776 -1.1622
C 0.8975 -1.0863 -1.4611
C -1.1434 -1.8057 -0.3995
H -1.7981 -2.5796 -0.0300
H -1.2217 -4.4514 -1.2112
C -1.1611 1.9983 -0.5941
H -0.4316 -4.3534 0.3817

Vibrational wavenumbers, cm⁻¹: 20, 28, 46, 75, 105, 152, 189, 200, 237, 242, 263, 318, 353, 411, 423, 436, 494, 520, 536, 635, 644, 647, 707, 736, 801, 825, 840, 870, 902, 949, 971, 976, 1033, 1051, 1082, 1084, 1126, 1166, 1183, 1196, 1213, 1227, 1273, 1291, 1317, 1330, 1335, 1352, 1397, 1454, 1479, 1480, 1506, 1518, 1553, 1620, 1630, 1663, 1684, 1744, 3019, 3070, 3086, 3116, 3134, 3156, 3178, 3184, 3205, 3219, 3614, 3758
Zero-point energy: 5.720 eV
Entropy at 298.15 K (vibrations below 60 cm^-1 counted as 60): 492.1 J/(mol K)
Rotational constants (GHz): 1.310, 0.329, 0.300

COc1ccc(CC(=O)/N=C\N)cc1, C10H12N2O2

26
COc1ccc(CC(=O)/N=C\N)cc1
H 1.3501 -0.6461 2.5360
H -3.5222 -3.0296 -1.2713
N 1.9903 2.0754 0.7646
H -1.0061 1.8472 1.1142
H -2.5306 -2.5243 -2.6612
C -2.2292 -0.7630 -0.6648
C -1.0897 0.8431 0.7216
C -0.2509 -1.3902 0.5508
H 4.6381 2.5795 -1.0472
H -2.8669 1.2610 -0.4184
H 0.7033 1.0029 2.7072
N 4.0255 2.0539 -0.4543
H 2.7324 3.6296 -0.3220
O -3.2840 -0.9805 -1.4979
C -1.2875 -1.7265 -0.3206
C 2.8982 2.6060 -0.0012
C 1.0113 0.2362 1.9981
C -0.1377 -0.1140 1.0851
C -2.1252 0.5264 -0.1393
H -4.2873 -2.2561 -2.6759
C -3.4008 -2.2754 -2.0511
O 3.1391 0.0515 0.9337
H 4.2229 1.1020 -0.1755
C 2.1724 0.7652 1.1868
H -1.3459 -2.7307 -0.7105
H 0.4805 -2.1436 0.8131

Vibrational wavenumbers, cm⁻¹: 21, 36, 41, 73, 105, 166, 208, 260, 277, 310, 331, 349, 418, 423, 433, 464, 498, 526, 540, 645, 672, 720, 756, 786, 816, 826, 841, 881, 884, 947, 969, 976, 1033, 1041, 1080, 1084, 1125, 1158, 1183, 1196, 1213, 1227, 1265, 1289, 1315, 1336, 1341, 1353, 1431, 1454, 1479, 1480, 1506, 1518, 1532, 1553, 1630, 1660, 1664, 1700, 3019, 3072, 3086, 3135, 3150, 3156, 3177, 3188, 3206, 3219, 3498, 3716
Zero-point energy: 5.745 eV
Entropy at 298.15 K (vibrations below 60 cm^-1 counted as 60): 480.4 J/(mol K)
Rotational constants (GHz): 1.574, 0.307, 0.300

CSC/C([SiH3])=N\O, C3H9NOSSi

16
CSC/C([SiH3])=N\O
H -0.4777 1.6818 1.4424
H -2.5191 -0.9012 -1.7102
H 0.0799 -2.3771 1.2367
C -0.3821 1.2027 0.4685
O 1.5831 1.1252 -1.3725
Si 0.7681 -1.1841 1.7600
H -0.7733 -1.0064 -1.4161
C -1.6331 -0.3391 -1.4258
H 0.0808 -0.7099 2.9761
S -1.9489 0.3300 0.2157
H -0.2429 1.9622 -0.2945
H -1.4682 0.4647 -2.1391
N 1.6741 0.1272 -0.3814
H 2.3501 0.9315 -1.9163
H 2.1704 -1.5131 2.0640
C 0.7385 0.2056 0.4924

Vibrational wavenumbers, cm⁻¹: 34, 85, 113, 146, 167, 205, 242, 296, 322, 424, 458, 533, 655, 671, 711, 730, 790, 886, 910, 944, 955, 965, 983, 1010, 1123, 1226, 1250, 1362, 1374, 1462, 1474, 1488, 1650, 2260, 2267, 2277, 3045, 3074, 3134, 3149, 3151, 3838
Zero-point energy: 3.214 eV
Entropy at 298.15 K (vibrations below 60 cm^-1 counted as 60): 409.0 J/(mol K)
Rotational constants (GHz): 1.888, 1.489, 1.012